Bond lengths and angles, computed (isolated molecules, atoms numbered as in the SMILES, hydrogens last)

**CCc1cc(C#N)n[nH]1**

bond    length (Å)
C1-C2   1.528
C2-C3   1.491
C3:C4   1.377
C4:C5   1.411
C5-C6   1.427
C6#N7   1.157
C5:N8   1.333
N8:N9   1.338
N9:C3   1.356
C1-H10  1.088
C1-H11  1.088
C1-H12  1.089
C2-H13  1.089
C2-H14  1.091
C4-H15  1.075
N9-H16  1.004

angle     value (degrees)
C1-C2-C3  112.5
C2-C3-C4  132.0
C2-C3-N9  122.4
C4-C3-N9  105.5
C3-C4-C5  104.6
C4-C5-C6  127.3
C4-C5-N8  112.2
C6-C5-N8  120.5
C5-C6-N7  177.5
C5-N8-N9  103.4
N8-N9-C3  114.3

**CCc1cc(C(C)(C)C)n[nH]1**

bond     length (Å)
C1-C2    1.529
C2-C3    1.492
C3:C4    1.380
C4:C5    1.414
C5-C6    1.508
C6-C7    1.526
C6-C8    1.530
C6-C9    1.530
C5:N10   1.331
N10:N11  1.347
N11:C3   1.352
C1-H12   1.089
C1-H13   1.089
C1-H14   1.089
C2-H15   1.089
C2-H16   1.092
C4-H17   1.075
C7-H18   1.091
C7-H19   1.090
C7-H20   1.090
C8-H21   1.089
C8-H22   1.091
C8-H23   1.090
C9-H24   1.088
C9-H25   1.091
C9-H26   1.090
N11-H27  1.003

angle      value (degrees)
C1-C2-C3   112.6
C2-C3-C4   132.0
C2-C3-N11  122.5
C4-C3-N11  105.4
C3-C4-C5   105.5
C4-C5-C6   129.1
C4-C5-N10  110.8
C6-C5-N10  120.1
C5-C6-C7   110.1
C5-C6-C8   109.3
C5-C6-C9   109.3
C7-C6-C8   109.4
C7-C6-C9   109.4
C8-C6-C9   109.3

**CCc1cc(CO)[nH]n1**

bond    length (Å)
C1-C2   1.527
C2-C3   1.493
C3:C4   1.415
C4:C5   1.377
C5-C6   1.491
C6-O7   1.421
C5:N8   1.351
N8:N9   1.347
N9:C3   1.330
C1-H10  1.089
C1-H11  1.089
C1-H12  1.090
C2-H13  1.089
C2-H14  1.091
C4-H15  1.076
C6-H16  1.091
C6-H17  1.089
O7-H18  0.960
N8-H19  1.003

angle     value (degrees)
C1-C2-C3  112.0
C2-C3-C4  128.3
C2-C3-N9  120.7
C4-C3-N9  111.0
C3-C4-C5  105.2
C4-C5-C6  132.5
C4-C5-N8  105.9
C6-C5-N8  121.5
C5-C6-O7  112.2
C5-N8-N9  113.2
N8-N9-C3  104.7

**CCc1cc(Cl)[nH]n1**

bond    length (Å)
C1-C2   1.527
C2-C3   1.492
C3:C4   1.415
C4:C5   1.371
C5-Cl6  1.703
C5:N7   1.347
N7:N8   1.349
N8:C3   1.330
C1-H9   1.090
C1-H10  1.089
C1-H11  1.089
C2-H12  1.089
C2-H13  1.091
C4-H14  1.074
N7-H15  1.003

angle      value (degrees)
C1-C2-C3   112.3
C2-C3-C4   127.9
C2-C3-N8   120.6
C4-C3-N8   111.5
C3-C4-C5   104.0
C4-C5-Cl6  131.2
C4-C5-N7   107.6
Cl6-C5-N7  121.2
C5-N7-N8   112.1
N7-N8-C3   104.8